Computed torsional profiles of O=C1OC[C@@H]1CO (gas phase, the rest relaxed at each angle, atoms numbered as in the SMILES, hydrogens last, from a machine-learned potential, ±0.4 kJ/mol)

C4-C5-C6-O7 angle (degrees),torsional energy (kJ/mol)
-165,11.1
-150,15.7
-135,22.4
-120,27.6
-105,27.0
-90,20.4
-75,11.3
-60,3.7
-45,0.0
-30,1.3
-15,6.8
0,13.1
15,15.9
30,13.2
45,7.2
60,2.1
75,0.4
90,2.4
105,7.3
120,12.7
135,15.5
150,14.4
165,11.5
180,9.8